Conformers, computed (isolated molecules, atoms numbered as in the SMILES, hydrogens last, ±0.1 kcal/mol)

**C#C[C@@H]1CSC[C@@](COC)([C@@H](C#C)CO)[C@H]1S**

conformer: shape | energy above the lowest (kcal/mol)
1: C6-C7-C8-O9 47°; C7-C8-O9-C10 -163°; C6-C7-C11-C12 172°; C7-C11-C14-O15 -76°; C11-C14-O15-H33 69°; C2 on C3 axial; C8 on C7 axial; C11 on C7 equatorial; S17 on C16 axial; hydrogen bond O15-H···O9 1.81 Å | 0.00
2: C6-C7-C8-O9 44°; C7-C8-O9-C10 178°; C6-C7-C11-C12 154°; C7-C11-C14-O15 60°; C11-C14-O15-H33 -81°; C2 on C3 equatorial; C8 on C7 equatorial; C11 on C7 axial; S17 on C16 equatorial; hydrogen bond O15-H···O9 1.90 Å | 0.96
3: C6-C7-C8-O9 49°; C7-C8-O9-C10 -171°; C6-C7-C11-C12 172°; C7-C11-C14-O15 168°; C11-C14-O15-H33 62°; C2 on C3 axial; C8 on C7 axial; C11 on C7 equatorial; S17 on C16 axial | 1.06
4: C6-C7-C8-O9 61°; C7-C8-O9-C10 -173°; C6-C7-C11-C12 41°; C7-C11-C14-O15 169°; C11-C14-O15-H33 58°; C2 on C3 axial; C8 on C7 axial; C11 on C7 equatorial; S17 on C16 axial | 2.19
5: C6-C7-C8-O9 179°; C7-C8-O9-C10 177°; C6-C7-C11-C12 156°; C7-C11-C14-O15 60°; C11-C14-O15-H33 173°; C2 on C3 axial; C8 on C7 axial; C11 on C7 equatorial; S17 on C16 axial | 2.24

**C#C[C@@H]1CSC[C@@](COC)([C@H](C#C)CO)[C@@H]1S**

1: C6-C7-C8-O9 -172°; C7-C8-O9-C10 171°; C6-C7-C11-C12 -63°; C7-C11-C14-O15 -173°; C11-C14-O15-H33 -60°; C2 on C3 equatorial; C8 on C7 equatorial; C11 on C7 axial; S17 on C16 axial | 0.00
2: C6-C7-C8-O9 -36°; C7-C8-O9-C10 -166°; C6-C7-C11-C12 -56°; C7-C11-C14-O15 -178°; C11-C14-O15-H33 -55°; C2 on C3 equatorial; C8 on C7 equatorial; C11 on C7 axial; S17 on C16 axial | 2.33
3: C6-C7-C8-O9 69°; C7-C8-O9-C10 -179°; C6-C7-C11-C12 -38°; C7-C11-C14-O15 -170°; C11-C14-O15-H33 -58°; C2 on C3 equatorial; C8 on C7 equatorial; C11 on C7 axial; S17 on C16 axial | 2.58
4: C6-C7-C8-O9 -168°; C7-C8-O9-C10 168°; C6-C7-C11-C12 -60°; C7-C11-C14-O15 -76°; C11-C14-O15-H33 -84°; C2 on C3 equatorial; C8 on C7 equatorial; C11 on C7 axial; S17 on C16 axial | 3.09
5: C6-C7-C8-O9 -32°; C7-C8-O9-C10 -178°; C6-C7-C11-C12 -62°; C7-C11-C14-O15 64°; C11-C14-O15-H33 64°; C2 on C3 equatorial; C8 on C7 equatorial; C11 on C7 axial; S17 on C16 axial | 3.40

**C#C[C@@H]1CSC[C@@H](NS(=O)(=O)[C@H]2CC[C@H]3O[C@@H]3C2)C1**

1: C6-C7-N8-S9 -83°; C7-N8-S9-O10 155°; N8-S9-C12-C13 173° | 0.00
2: C6-C7-N8-S9 -80°; C7-N8-S9-O10 137°; N8-S9-C12-C13 -67° | 0.28
3: C6-C7-N8-S9 -152°; C7-N8-S9-O10 -10°; N8-S9-C12-C13 -66° | 0.67
4: C6-C7-N8-S9 -154°; C7-N8-S9-O10 -5°; N8-S9-C12-C13 176° | 0.84
5: C6-C7-N8-S9 -74°; C7-N8-S9-O10 -8°; N8-S9-C12-C13 60° | 1.39

**C#C[C@@H]1CSC[C@@](OC)(C(=O)[C@@]23CCCC[C@@H]2CCS3)CO1**

1: C6-C7-O8-C9 77°; C6-C7-C10-O11 -167°; C7-C10-C12-C13 64°; C10 on C12 equatorial; S20 on C12 axial; C18 on C17 equatorial | 0.00
2: C6-C7-O8-C9 -179°; C6-C7-C10-O11 -90°; C7-C10-C12-C13 70°; C10 on C12 equatorial; S20 on C12 axial; C18 on C17 equatorial | 0.71
3: C6-C7-O8-C9 57°; C6-C7-C10-O11 -145°; C7-C10-C12-C13 46° | 3.07
4: C6-C7-O8-C9 30°; C6-C7-C10-O11 21°; C7-C10-C12-C13 -36°; C10 on C12 equatorial; S20 on C12 axial; C18 on C17 equatorial | 3.83

**C#C[C@@H]1CSC[C@@](OC)(C(=O)[C@]23CCCC[C@H]2CCS3)CO1**

1: C6-C7-O8-C9 -105°; C6-C7-C10-O11 56°; C7-C10-C12-C13 -62°; C10 on C12 axial; S20 on C12 equatorial; C18 on C17 axial | 0.00
2: C6-C7-O8-C9 13°; C6-C7-C10-O11 50°; C7-C10-C12-C13 -58°; C10 on C12 equatorial; S20 on C12 axial; C18 on C17 equatorial | 2.27
3: C6-C7-O8-C9 46°; C6-C7-C10-O11 -29°; C7-C10-C12-C13 132°; C10 on C12 axial; S20 on C12 equatorial; C18 on C17 axial | 2.28
4: C6-C7-O8-C9 58°; C6-C7-C10-O11 -149°; C7-C10-C12-C13 -82°; C10 on C12 axial; S20 on C12 equatorial; C18 on C17 axial | 2.57
5: C6-C7-O8-C9 -54°; C6-C7-C10-O11 87°; C7-C10-C12-C13 162° | 3.91

**C#C[C@@H]1CSC[C@@]1(O)C(=O)CN**

1: C6-C7-O8-H19 164°; C6-C7-C9-O10 56°; C7-C9-C11-N12 -51°; C9-C11-N12-H22 174°; hydrogen bond O8-H···N12 1.90 Å | 0.00
2: C6-C7-O8-H19 116°; C6-C7-C9-O10 -110°; C7-C9-C11-N12 -170°; C9-C11-N12-H22 -53°; hydrogen bond O8-H···O10 1.97 Å | 0.47
3: C6-C7-O8-H19 -40°; C6-C7-C9-O10 51°; C7-C9-C11-N12 -175°; C9-C11-N12-H22 -53° | 0.52
4: C6-C7-O8-H19 -158°; C6-C7-C9-O10 55°; C7-C9-C11-N12 -173°; C9-C11-N12-H22 -142° | 1.41
5: C6-C7-O8-H19 144°; C6-C7-C9-O10 -135°; C7-C9-C11-N12 157°; C9-C11-N12-H22 35°; hydrogen bond O8-H···O10 2.01 Å | 1.52